Calculated conformers (isolated molecules, atoms numbered as in the SMILES, hydrogens last, ±0.004 eV)

O=C(CC(F)F)/N=C/Br:

conformer,shape,ΔE (eV)
1,O1-C2-C3-C4 -18°; C2-C3-C4-F5 -71°; O1-C2-N7-C8 49°,0.000
2,O1-C2-C3-C4 143°; C2-C3-C4-F5 -59°; O1-C2-N7-C8 -53°,0.011
3,O1-C2-C3-C4 -118°; C2-C3-C4-F5 45°; O1-C2-N7-C8 68°,0.072

13
O=C(CC(F)F)/N=C/Br conformer 1, 0.000 eV
O -0.761 0.875 -1.182
C -0.529 0.379 -0.109
C 0.846 0.274 0.496
C 1.927 0.442 -0.536
F 1.963 -0.655 -1.336
F 3.131 0.524 0.086
N -1.548 -0.084 0.768
C -2.423 -0.825 0.252
Br -3.878 -1.452 1.256
H 0.937 1.054 1.254
H 0.966 -0.683 1.001
H 1.800 1.317 -1.169
H -2.432 -1.164 -0.781

13
O=C(CC(F)F)/N=C/Br conformer 2, 0.011 eV
O -1.598 -0.741 -1.382
C -0.909 -0.432 -0.447
C 0.170 -1.315 0.130
C 1.383 -0.541 0.575
F 1.892 0.147 -0.486
F 2.341 -1.405 0.991
N -1.101 0.772 0.289
C -1.137 1.832 -0.387
Br -1.448 3.493 0.428
H -0.245 -1.833 0.995
H 0.459 -2.049 -0.617
H 1.190 0.172 1.373
H -0.997 1.899 -1.462

13
O=C(CC(F)F)/N=C/Br conformer 3, 0.072 eV
O 1.721 1.364 -0.376
C 0.707 0.892 0.067
C 0.693 -0.189 1.126
C 0.060 -1.471 0.639
F 0.528 -1.771 -0.604
F -1.286 -1.346 0.532
N -0.574 1.371 -0.292
C -0.957 1.190 -1.472
Br -2.609 1.861 -2.071
H 0.140 0.155 1.999
H 1.725 -0.388 1.403
H 0.267 -2.318 1.290
H -0.414 0.650 -2.242

O=C(CC(F)F)/N=C\Br:

conformer,shape,ΔE (eV)
1,O1-C2-C3-C4 15°; C2-C3-C4-F5 -170°; O1-C2-N7-C8 -90°,0.000
2,O1-C2-C3-C4 -13°; C2-C3-C4-F5 -72°; O1-C2-N7-C8 -88°,0.002
3,O1-C2-C3-C4 123°; C2-C3-C4-F5 -63°; O1-C2-N7-C8 85°,0.049
4,O1-C2-C3-C4 -154°; C2-C3-C4-F5 178°; O1-C2-N7-C8 70°,0.056
5,O1-C2-C3-C4 -111°; C2-C3-C4-F5 56°; O1-C2-N7-C8 72°,0.099

13
O=C(CC(F)F)/N=C\Br conformer 1, 0.000 eV
O 1.247 0.099 -1.379
C 0.790 -0.256 -0.326
C 0.003 0.628 0.608
C -0.452 1.892 -0.073
F -0.956 2.742 0.862
F -1.457 1.608 -0.938
N 1.056 -1.537 0.208
C 0.338 -2.530 -0.036
Br -1.232 -2.513 -1.117
H 0.640 0.881 1.456
H -0.866 0.094 0.993
H 0.334 2.404 -0.621
H 0.552 -3.512 0.363

13
O=C(CC(F)F)/N=C\Br conformer 2, 0.002 eV
O -0.569 -1.058 -1.364
C 0.127 -0.306 -0.737
C -0.352 0.576 0.386
C -1.855 0.658 0.432
F -2.302 1.412 -0.601
F -2.229 1.286 1.578
N 1.498 -0.136 -1.040
C 2.395 -0.854 -0.552
Br 2.119 -2.269 0.702
H 0.064 1.578 0.288
H 0.015 0.151 1.322
H -2.350 -0.308 0.387
H 3.440 -0.731 -0.802

13
O=C(CC(F)F)/N=C\Br conformer 3, 0.049 eV
O 0.077 0.999 1.984
C -0.025 0.551 0.877
C 0.723 -0.655 0.364
C -0.198 -1.740 -0.137
F -0.967 -2.195 0.883
F 0.548 -2.784 -0.578
N -0.941 1.088 -0.064
C -0.672 2.070 -0.787
Br 0.996 2.998 -0.814
H 1.339 -1.051 1.167
H 1.361 -0.341 -0.464
H -0.859 -1.427 -0.943
H -1.381 2.488 -1.488

13
O=C(CC(F)F)/N=C\Br conformer 4, 0.056 eV
O 0.506 2.056 -0.923
C 0.403 1.060 -0.261
C 1.132 -0.225 -0.579
C 0.460 -1.472 -0.070
F 1.185 -2.555 -0.445
F -0.771 -1.592 -0.638
N -0.291 1.044 0.971
C -1.535 1.160 1.066
Br -2.766 1.290 -0.372
H 2.124 -0.160 -0.128
H 1.250 -0.292 -1.658
H 0.333 -1.503 1.010
H -2.029 1.189 2.028